Calculated conformers of COc1ccc(CC[C@@H](C)Cl)cc1 (isolated molecules, atoms numbered as in the SMILES, hydrogens last, ±0.1 kcal/mol):

conformer: shape | energy above the lowest (kcal/mol)
1: C1-O2-C3-C4 -178°; C5-C6-C7-C8 -74°; C6-C7-C8-C9 -59°; C7-C8-C9-C10 176° | 0.00
2: C1-O2-C3-C4 179°; C5-C6-C7-C8 91°; C6-C7-C8-C9 -175°; C7-C8-C9-C10 175° | 1.11
3: C1-O2-C3-C4 -180°; C5-C6-C7-C8 -79°; C6-C7-C8-C9 179°; C7-C8-C9-C10 175° | 1.11
4: C1-O2-C3-C4 179°; C5-C6-C7-C8 66°; C6-C7-C8-C9 58°; C7-C8-C9-C10 63° | 1.31
5: C1-O2-C3-C4 1°; C5-C6-C7-C8 66°; C6-C7-C8-C9 58°; C7-C8-C9-C10 64° | 1.40